Calculated electron affinities of radicals (gas phase, 298.15 K, ±3 kJ/mol)

| radical | anion | electron affinity (kJ/mol) |
| --- | --- | --- |
| CCOCP(C)C1(F)CC[C](C(=O)Nc2cccs2)CCO1 | CCOCP(C)C1(F)CC[C-](C(=O)Nc2cccs2)CCO1 | 183 |
| CCOCP(C)C1(F)CCC(C(=O)[N]c2cccs2)CCO1 | CCOCP(C)C1(F)CCC(C(=O)[N-]c2cccs2)CCO1 | 262 |
| CCOCP(C)c1ccc([N]CS)nc1 | CCOCP(C)c1ccc([N-]CS)nc1 | 237 |
| CCOCP(C)c1ccc(NC[S])nc1 | CCOCP(C)c1ccc(NC[S-])nc1 | 243 |
| CCOCP(C)C1=N[N]C=N1 | CCOCP(C)c1nc[n-]n1 | 327 |
| CCO[CH]S(=O)(=O)c1cc(F)ccc1C | CCO[CH-]S(=O)(=O)c1cc(F)ccc1C | 203 |